Computed positions (Å), relaxed molecules. Atoms in the order of the SMILES, hydrogens last

CC(=O)CC(=O)/C=C\[C@@H](O)CCO

atom x y z
C1 2.36 -2.48 2.77
C2 2.38 -2.54 1.27
O3 3.38 -2.46 0.61
C4 1.01 -2.69 0.59
C5 0.45 -1.29 0.40
O6 -0.38 -0.85 1.18
C7 1.00 -0.52 -0.73
C8 0.40 0.55 -1.27
C9 -0.93 1.13 -0.84
O10 -0.81 1.78 0.42
C11 -1.43 2.15 -1.85
C12 -2.77 2.75 -1.46
O13 -2.67 3.67 -0.40
H14 3.34 -2.18 3.14
H15 2.11 -3.47 3.16
H16 1.59 -1.79 3.11
H17 1.16 -3.17 -0.37
H18 0.32 -3.25 1.22
H19 1.94 -0.88 -1.13
H20 0.90 1.03 -2.10
H21 -1.66 0.32 -0.76
H22 -0.67 1.07 1.06
H23 -1.52 1.65 -2.82
H24 -0.70 2.95 -1.96
H25 -3.18 3.31 -2.31
H26 -3.48 1.95 -1.22
H27 -2.13 3.25 0.27

Bonds of each atom but hydrogen, with their lengths:
C1: C2 1.50, H14 1.09, H15 1.09, H16 1.09
C2: C1 1.50, O3 1.20, C4 1.54
O3: C2 1.20
C4: C2 1.54, C5 1.52, H17 1.08, H18 1.09
C5: C4 1.52, O6 1.22, C7 1.47
O6: C5 1.22
C7: C5 1.47, C8 1.34, H19 1.08
C8: C7 1.34, C9 1.51, H20 1.08
C9: C8 1.51, O10 1.42, C11 1.52, H21 1.09
O10: C9 1.42, H22 0.97
C11: C9 1.52, C12 1.52, H23 1.09, H24 1.09
C12: C11 1.52, O13 1.41, H25 1.10, H26 1.10
O13: C12 1.41, H27 0.96

Double bonds: C2=O3, C5=O6, C7=C8

Angles: C1–C2–O3 124°, C1–C2–C4 116°, O3–C2–C4 120°, C2–C4–C5 107°, C4–C5–O6 120°, C4–C5–C7 116°, O6–C5–C7 124°, C5–C7–C8 124°, C7–C8–C9 126°, C8–C9–O10 111°, C8–C9–C11 111°, O10–C9–C11 108°, C9–C11–C12 113°, C11–C12–O13 113°

O=C(O)C=C=CCc1ccc(F)cc1

atom x y z
O1 -1.21 -0.62 -2.85
C2 -1.91 -1.10 -2.00
O3 -2.46 -2.33 -2.12
C4 -2.27 -0.49 -0.71
C5 -1.87 0.72 -0.42
C6 -1.40 1.92 -0.18
C7 -0.04 2.19 0.41
C8 0.77 0.94 0.66
C9 1.05 0.52 1.96
C10 1.78 -0.64 2.20
C11 2.21 -1.38 1.11
F12 2.91 -2.50 1.33
C13 1.94 -1.00 -0.19
C14 1.22 0.17 -0.41
H15 -2.18 -2.67 -2.98
H16 -2.86 -1.08 -0.01
H17 -2.02 2.77 -0.44
H18 -0.16 2.74 1.34
H19 0.49 2.84 -0.28
H20 0.70 1.11 2.80
H21 2.01 -0.97 3.20
H22 2.30 -1.60 -1.01
H23 0.98 0.46 -1.42

Bonds of each atom but hydrogen, with their lengths:
O1: C2 1.20
C2: O1 1.20, O3 1.35, C4 1.47
O3: C2 1.35, H15 0.97
C4: C2 1.47, C5 1.31, H16 1.09
C5: C4 1.31, C6 1.31
C6: C5 1.31, C7 1.51, H17 1.08
C7: C6 1.51, C8 1.51, H18 1.09, H19 1.09
C8: C7 1.51, C9 1.39, C14 1.39
C9: C8 1.39, C10 1.39, H20 1.08
C10: C9 1.39, C11 1.39, H21 1.08
C11: C10 1.39, F12 1.34, C13 1.38
F12: C11 1.34
C13: C11 1.38, C14 1.39, H22 1.08
C14: C8 1.39, C13 1.39, H23 1.08

Double bonds: O1=C2, C4=C5, C5=C6
Aromatic bonds: C8:C9, C8:C14, C9:C10, C10:C11, C11:C13, C13:C14

Angles: O1–C2–O3 123°, O1–C2–C4 127°, O3–C2–C4 111°, C2–C4–C5 120°, C4–C5–C6 176°, C5–C6–C7 124°, C6–C7–C8 114°, C7–C8–C9 121°, C7–C8–C14 120°, C9–C8–C14 119°, C8–C9–C10 121°, C9–C10–C11 118°, C10–C11–F12 119°, C10–C11–C13 122°, F12–C11–C13 119°, C11–C13–C14 119°, C8–C14–C13 121°